**Geometry (computed, isolated molecules, Å, at the energy minimum)**

43
C11H19N4O6PS2
C 1.511 -0.747 -0.407
O 2.306 -3.112 0.419
H 3.410 1.871 -1.012
C 2.612 1.165 -1.237
H -2.780 2.729 0.030
H -0.429 -2.902 -0.271
O -0.226 2.230 1.813
O 0.269 -0.097 -0.381
O -2.059 0.914 1.586
C -0.218 -2.628 0.760
H -2.983 0.099 -4.186
N -2.419 -1.597 3.889
C -1.211 1.914 1.209
C 0.174 0.837 -1.467
H 1.619 -1.303 -1.359
C -0.644 0.036 3.438
H 1.113 2.452 -0.411
H 1.261 2.553 -2.178
C 3.894 -0.497 -0.085
C 1.273 1.876 -1.322
H -1.202 3.499 -0.173
C -1.760 0.108 2.647
H -3.552 0.432 -1.005
S -0.906 -1.238 4.507
P -1.505 1.588 -1.633
H -2.131 -0.504 -0.504
H -0.248 -3.509 1.399
H -0.900 -1.865 1.119
H 0.319 0.277 -2.402
C -1.708 2.545 -0.052
C -2.552 0.104 -1.302
N -2.728 -0.809 2.915
H 2.845 0.694 -2.208
S 1.447 -2.056 0.873
H 4.653 0.276 0.016
O -3.518 -0.107 -3.417
H 4.119 -1.097 -0.977
N 2.595 0.164 -0.170
N -2.576 -0.708 -2.515
H 0.256 0.616 3.388
H 3.941 -1.139 0.788
H -3.015 -1.593 -2.286
O 1.653 -1.473 2.165
SMILES: CN1CC[C@H]([P@@](CNO)CC(=O)Oc2csnn2)O[C@@H]1S(C)(=O)=O

19
C5H9FO3S
H -2.254 0.053 -2.314
H -0.555 -0.701 1.148
O 1.872 1.264 -0.417
H 0.142 -0.030 -1.735
C -0.533 -0.511 -1.029
H 3.302 -0.814 0.897
O 1.459 1.026 2.020
S 1.404 0.486 0.693
C -1.941 -0.015 -1.277
F -2.825 -0.885 -0.643
H -1.803 1.256 1.354
H -0.619 2.200 0.428
C -1.186 1.273 0.460
O -2.017 1.231 -0.707
C 2.263 -1.056 0.685
H 1.859 -1.696 1.465
H 2.176 -1.512 -0.297
C -0.286 0.023 0.381
H -0.457 -1.591 -1.111
SMILES: CS(=O)(=O)[C@H]1CO[C@H](F)C1

25
C8H16O
H 1.083 -1.545 -1.099
H 1.574 1.075 2.482
H -1.070 0.656 0.875
H -0.710 0.529 -1.599
C -0.109 0.338 0.454
H -0.166 -4.494 0.023
C -0.974 -2.548 -0.096
H 1.004 3.561 -0.217
H -1.551 -1.693 -1.955
H -0.405 -3.815 -1.681
C 1.159 1.912 1.921
H 1.791 1.190 0.007
C -0.350 -0.252 -0.929
H 0.246 2.235 2.426
H 0.277 -0.451 1.107
C 0.323 2.714 -0.295
H -0.644 3.026 0.107
O 0.861 -0.706 -1.517
C -1.397 -1.374 -0.924
C 0.861 1.517 0.479
H 1.872 2.734 1.963
H -1.046 -2.452 0.981
H 0.195 2.493 -1.354
C -0.483 -3.677 -0.610
H -2.340 -0.969 -0.551
SMILES: C=CC[C@H](O)CC(C)C

16
C7H6ClNS
C -0.208 -1.438 -0.196
H 1.700 -1.405 0.831
N 2.462 -0.012 -1.887
H -1.271 3.182 -0.225
H -0.638 -2.196 0.457
S -0.835 0.316 1.895
H -0.664 1.033 -1.622
C -1.157 1.959 1.547
Cl 1.748 -3.306 -0.539
C -1.096 2.209 0.206
C -0.609 -0.063 0.232
C 1.314 -1.614 -0.164
C -0.776 1.048 -0.548
H -0.560 -1.632 -1.208
C 1.975 -0.729 -1.122
H -1.387 2.646 2.344
SMILES: N#C[C@H](Cl)Cc1cccs1